Enthalpies of isomers, computed (isolated molecules, 298.15 K)

C10H11N5O2S (±3 kJ/mol)

{"isomer": "O=C(Nc1cnco1)[C@@H]1C[C@H]1CCc1nnns1", "relative_enthalpy_kj_per_mol": 212}
{"isomer": "CCc1nnccc1NS(=O)(=O)c1ccncn1", "relative_enthalpy_kj_per_mol": 167}
{"isomer": "CSCOC(=O)c1cncc(Nc2nc[nH]n2)c1", "relative_enthalpy_kj_per_mol": 31}
{"isomer": "CC(=O)Nc1ncnc2[nH]c(O[C@@H]3C[C@H]3S)nc12", "relative_enthalpy_kj_per_mol": 16}
{"isomer": "O=C(Nc1ncsn1)N(CCO)c1ccncc1", "relative_enthalpy_kj_per_mol": 0}

C8H14F2O (±0.9 kJ/mol)

{"isomer": "CO[C@@H]1CCC[C@H](C(F)F)C1", "relative_enthalpy_kj_per_mol": 1}
{"isomer": "CO[C@@H]1CCC[C@@H](C(F)F)C1", "relative_enthalpy_kj_per_mol": 0}

C4H5NO3 (±1.5 kJ/mol)

{"isomer": "C=C([C@@H]1CO1)[N+](=O)[O-]", "relative_enthalpy_kj_per_mol": 492}
{"isomer": "O=C(C1CC1)[N+](=O)[O-]", "relative_enthalpy_kj_per_mol": 405}
{"isomer": "N#CC[C@@H]1OCOO1", "relative_enthalpy_kj_per_mol": 379}
{"isomer": "O=C(O)C1=NOCC1", "relative_enthalpy_kj_per_mol": 175}
{"isomer": "NC(=O)C(=O)[C@@H]1CO1", "relative_enthalpy_kj_per_mol": 150}
{"isomer": "O=C[C@@H]1CN1C(=O)O", "relative_enthalpy_kj_per_mol": 138}
{"isomer": "NC(=O)[C@@H]1COC1=O", "relative_enthalpy_kj_per_mol": 35}
{"isomer": "N[C@@H]1CC(=O)OC1=O", "relative_enthalpy_kj_per_mol": 0}